Bond lengths and angles of CC(=O)Nc1nnnc2ccccc12 (computed, gas phase, atoms numbered as in the SMILES, hydrogens last):

bond: length (Å)
C1-C2: 1.495
C2=O3: 1.211
C2-N4: 1.403
N4-C5: 1.375
C5:N6: 1.312
N6:N7: 1.364
N7:N8: 1.280
N8:C9: 1.375
C9:C10: 1.409
C10:C11: 1.373
C11:C12: 1.410
C12:C13: 1.375
C13:C14: 1.410
C14:C5: 1.430
C14:C9: 1.398
C1-H15: 1.087
C1-H16: 1.085
C1-H17: 1.087
N4-H18: 1.007
C10-H19: 1.080
C11-H20: 1.080
C12-H21: 1.080
C13-H22: 1.081

angle: value (degrees)
C1-C2-O3: 123.5
C1-C2-N4: 119.9
O3-C2-N4: 116.6
C2-N4-C5: 132.5
N4-C5-N6: 119.4
N4-C5-C14: 118.8
N6-C5-C14: 121.8
C5-N6-N7: 120.3
N6-N7-N8: 122.2
N7-N8-C9: 119.8
N8-C9-C10: 117.6
N8-C9-C14: 122.0
C10-C9-C14: 120.4
C9-C10-C11: 119.4